Conformers (computed, isolated molecules, atoms numbered as in the SMILES, hydrogens last, from a machine-learned potential, ±0.1 kcal/mol):

Cn1cc(/C(=C/C(C)(C)C(=O)n2nc(F)c(CO)n2)CO)cc1Cl:

conformer: shape, ΔE (kcal/mol)
1: C3-C4-C5-C6 -37°; C5-C6-C7-C8 -163°; C6-C7-C10-O11 134°; C7-C10-N12-N13 -6°; C14-C16-C17-O18 -84°, 0.00
2: C3-C4-C5-C6 -162°; C5-C6-C7-C8 -164°; C6-C7-C10-O11 132°; C7-C10-N12-N13 -6°; C14-C16-C17-O18 164°; hydrogen bond O18-H···N19 2.23 Å, 0.26
3: C3-C4-C5-C6 167°; C5-C6-C7-C8 -64°; C6-C7-C10-O11 -132°; C7-C10-N12-N13 6°; C14-C16-C17-O18 169°; hydrogen bond O18-H···N19 2.18 Å, 0.77
4: C3-C4-C5-C6 -166°; C5-C6-C7-C8 -66°; C6-C7-C10-O11 -132°; C7-C10-N12-N13 7°; C14-C16-C17-O18 -65°, 1.45
5: C3-C4-C5-C6 -164°; C5-C6-C7-C8 -66°; C6-C7-C10-O11 -132°; C7-C10-N12-N13 -177°; C14-C16-C17-O18 -170°, 1.64

Cn1cc(/C(=C\C(C)(C)C(=O)n2nc(F)c(CO)n2)CO)cc1Cl:

1: C3-C4-C5-C6 -52°; C5-C6-C7-C8 -146°; C6-C7-C10-O11 131°; C7-C10-N12-N13 -7°; C14-C16-C17-O18 63°, 0.00
2: C3-C4-C5-C6 -137°; C5-C6-C7-C8 -97°; C6-C7-C10-O11 -135°; C7-C10-N12-N13 9°; C14-C16-C17-O18 -156°; hydrogen bond O18-H···N19 2.25 Å, 0.68
3: C3-C4-C5-C6 45°; C5-C6-C7-C8 -96°; C6-C7-C10-O11 -135°; C7-C10-N12-N13 -163°; C14-C16-C17-O18 148°; hydrogen bond O21-H···O18 2.08 Å, 1.26
4: C3-C4-C5-C6 52°; C5-C6-C7-C8 -97°; C6-C7-C10-O11 -132°; C7-C10-N12-N13 -168°; C14-C16-C17-O18 123°, 1.80
5: C3-C4-C5-C6 -47°; C5-C6-C7-C8 -145°; C6-C7-C10-O11 134°; C7-C10-N12-N13 -8°; C14-C16-C17-O18 47°, 2.32

c1cc2c(cn1)CCNCC2:

1: differs in other angles, 0.00
2: differs in other angles, 0.64
3: differs in other angles, 2.73
4: differs in other angles, 3.99

Nc1ccc(CCN=O)cc1:

1: H12-N1-C2-C3 156°; C4-C5-C6-C7 90°; C5-C6-C7-N8 -180°; C6-C7-N8-O9 0°, 0.00
2: H12-N1-C2-C3 27°; C4-C5-C6-C7 -90°; C5-C6-C7-N8 69°; C6-C7-N8-O9 -126°, 0.18
3: H12-N1-C2-C3 27°; C4-C5-C6-C7 -88°; C5-C6-C7-N8 176°; C6-C7-N8-O9 113°, 0.18
4: H12-N1-C2-C3 156°; C4-C5-C6-C7 -94°; C5-C6-C7-N8 69°; C6-C7-N8-O9 125°, 1.21
5: H12-N1-C2-C3 155°; C4-C5-C6-C7 13°; C5-C6-C7-N8 68°; C6-C7-N8-O9 -132°, 1.55

C#C[C@H](C#N)O[C@H]1S[C@@H](S)[C@@]2(O)[C@@H](SC)[C@H](F)[C@@H](Cl)[C@H]2N1C(C)C:

1: C2-C3-O6-C7 -174°; C3-O6-C7-S8 60°; S8-C9-S10-H29 57°; C9-C11-O12-H30 -50°; C11-C13-S14-C15 -91°, 0.00
2: C2-C3-O6-C7 -177°; C3-O6-C7-S8 56°; S8-C9-S10-H29 64°; C9-C11-O12-H30 54°; C11-C13-S14-C15 -167°, 0.12
3: C2-C3-O6-C7 -72°; C3-O6-C7-S8 161°; S8-C9-S10-H29 61°; C9-C11-O12-H30 53°; C11-C13-S14-C15 105°, 1.13
4: C2-C3-O6-C7 -146°; C3-O6-C7-S8 -82°; S8-C9-S10-H29 59°; C9-C11-O12-H30 49°; C11-C13-S14-C15 113°, 4.74
5: C2-C3-O6-C7 -143°; C3-O6-C7-S8 -74°; S8-C9-S10-H29 -54°; C9-C11-O12-H30 -43°; C11-C13-S14-C15 -95°, 5.55

C#C[C@H](C#N)O[C@@H]1S[C@H](S)[C@]2(O)[C@H](SC)[C@H](F)[C@H](Cl)[C@@H]2N1C(C)C:

1: C2-C3-O6-C7 -168°; C3-O6-C7-S8 -168°; S8-C9-S10-H29 158°; C9-C11-O12-H30 46°; C11-C13-S14-C15 79°, 0.00
2: C2-C3-O6-C7 -60°; C3-O6-C7-S8 -56°; S8-C9-S10-H29 -67°; C9-C11-O12-H30 53°; C11-C13-S14-C15 88°, 0.01
3: C2-C3-O6-C7 61°; C3-O6-C7-S8 -138°; S8-C9-S10-H29 -53°; C9-C11-O12-H30 -54°; C11-C13-S14-C15 178°, 2.68
4: C2-C3-O6-C7 58°; C3-O6-C7-S8 -94°; S8-C9-S10-H29 -51°; C9-C11-O12-H30 47°; C11-C13-S14-C15 -79°, 5.78
5: C2-C3-O6-C7 -132°; C3-O6-C7-S8 -74°; S8-C9-S10-H29 -59°; C9-C11-O12-H30 -77°; C11-C13-S14-C15 149°, 6.07